Conformers (calculated, gas phase, atoms numbered as in the SMILES, hydrogens last, ±0.1 kcal/mol)

**CC(=O)C1CCC1**

conformer,shape,relative energy (kcal/mol)
1,C1-C2-C4-C5 -76°,0.00
2,C1-C2-C4-C5 -176°,0.30
3,C1-C2-C4-C5 131°,0.49
4,C1-C2-C4-C5 132°,1.46

**COCO[C@@]1(O)OC[C@@H]2C[C@@](O)(CCO)CCC[C@H]21**

conformer,shape,relative energy (kcal/mol)
1,C1-O2-C3-O4 -66°; O2-C3-O4-C5 -58°; C3-O4-C5-O6 -19°; O4-C5-O6-H25 66°; C10-C11-O12-H31 76°; hydrogen bond O6-H···O2 2.15 Å; hydrogen bond O12-H···O15 1.94 Å,0.00
2,C1-O2-C3-O4 -72°; O2-C3-O4-C5 -91°; C3-O4-C5-O6 -160°; O4-C5-O6-H25 43°; C10-C11-O12-H31 51°,1.68
3,C1-O2-C3-O4 -65°; O2-C3-O4-C5 -129°; C3-O4-C5-O6 -167°; O4-C5-O6-H25 48°; C10-C11-O12-H31 76°; hydrogen bond O12-H···O15 1.94 Å,2.76
4,C1-O2-C3-O4 -73°; O2-C3-O4-C5 -88°; C3-O4-C5-O6 -165°; O4-C5-O6-H25 44°; C10-C11-O12-H31 -162°,3.21
5,C1-O2-C3-O4 -173°; O2-C3-O4-C5 67°; C3-O4-C5-O6 -77°; O4-C5-O6-H25 43°; C10-C11-O12-H31 57°; hydrogen bond O6-H···O2 1.95 Å,3.24

**COCO[C@@]1(O)OC[C@@H]2C[C@](O)(CCO)CCC[C@@H]21**

conformer,shape,relative energy (kcal/mol)
1,C1-O2-C3-O4 -66°; O2-C3-O4-C5 -89°; C3-O4-C5-O6 -179°; O4-C5-O6-H25 54°; C10-C11-O12-H31 167°; hydrogen bond O15-H···O12 1.99 Å,0.00
2,C1-O2-C3-O4 -173°; O2-C3-O4-C5 68°; C3-O4-C5-O6 -74°; O4-C5-O6-H25 41°; C10-C11-O12-H31 -77°; hydrogen bond O6-H···O2 1.92 Å; hydrogen bond O12-H···O15 1.97 Å,1.70
3,C1-O2-C3-O4 68°; O2-C3-O4-C5 71°; C3-O4-C5-O6 -68°; O4-C5-O6-H25 45°; C10-C11-O12-H31 178°; hydrogen bond O6-H···O2 1.98 Å,2.42
4,C1-O2-C3-O4 67°; O2-C3-O4-C5 70°; C3-O4-C5-O6 -68°; O4-C5-O6-H25 47°; C10-C11-O12-H31 -61°; hydrogen bond O6-H···O2 1.99 Å,2.52
5,C1-O2-C3-O4 67°; O2-C3-O4-C5 71°; C3-O4-C5-O6 -69°; O4-C5-O6-H25 47°; C10-C11-O12-H31 -162°; hydrogen bond O6-H···O2 1.99 Å; hydrogen bond O12-H···O15 1.96 Å,2.96

**COCO[C@@]1(O)OC[C@H]2C[C@@](O)(CCO)CCC[C@@H]21**

conformer,shape,relative energy (kcal/mol)
1,C1-O2-C3-O4 -66°; O2-C3-O4-C5 -57°; C3-O4-C5-O6 -23°; O4-C5-O6-H25 71°; C10-C11-O12-H31 76°; hydrogen bond O6-H···O2 2.22 Å; hydrogen bond O12-H···O15 1.96 Å,0.00
2,C1-O2-C3-O4 -66°; O2-C3-O4-C5 -57°; C3-O4-C5-O6 -22°; O4-C5-O6-H25 71°; C10-C11-O12-H31 72°; hydrogen bond O6-H···O2 2.21 Å; hydrogen bond O12-H···O15 2.00 Å,0.28
3,C1-O2-C3-O4 -66°; O2-C3-O4-C5 -87°; C3-O4-C5-O6 179°; O4-C5-O6-H25 56°; C10-C11-O12-H31 -173°; hydrogen bond O15-H···O12 1.98 Å,0.47
4,C1-O2-C3-O4 66°; O2-C3-O4-C5 69°; C3-O4-C5-O6 -71°; O4-C5-O6-H25 56°; C10-C11-O12-H31 156°; hydrogen bond O6-H···O2 2.07 Å; hydrogen bond O12-H···O15 1.94 Å,1.32
5,C1-O2-C3-O4 -174°; O2-C3-O4-C5 65°; C3-O4-C5-O6 -77°; O4-C5-O6-H25 48°; C10-C11-O12-H31 162°; hydrogen bond O6-H···O2 1.97 Å; hydrogen bond O12-H···O15 1.95 Å,2.65

**CC(=O)N/C=C/[C@@H](O)P(C)C**

conformer,shape,relative energy (kcal/mol)
1,C1-C2-N4-C5 -178°; C2-N4-C5-C6 179°; C5-C6-C7-O8 123°; C6-C7-O8-H19 -51°; C6-C7-P9-C10 174°,0.00
2,C1-C2-N4-C5 -179°; C2-N4-C5-C6 177°; C5-C6-C7-O8 118°; C6-C7-O8-H19 -50°; C6-C7-P9-C10 -72°,0.37
3,C1-C2-N4-C5 -180°; C2-N4-C5-C6 180°; C5-C6-C7-O8 134°; C6-C7-O8-H19 168°; C6-C7-P9-C10 64°,0.42
4,C1-C2-N4-C5 -178°; C2-N4-C5-C6 177°; C5-C6-C7-O8 0°; C6-C7-O8-H19 60°; C6-C7-P9-C10 -178°,0.65
5,C1-C2-N4-C5 -179°; C2-N4-C5-C6 6°; C5-C6-C7-O8 -10°; C6-C7-O8-H19 169°; C6-C7-P9-C10 61°,1.23

**CC(=O)N/C=C\[C@@H](O)P(C)C**

conformer,shape,relative energy (kcal/mol)
1,C1-C2-N4-C5 -179°; C2-N4-C5-C6 -177°; C5-C6-C7-O8 -25°; C6-C7-O8-H19 172°; C6-C7-P9-C10 -45°; hydrogen bond N4-H···O8 2.01 Å,0.00
2,C1-C2-N4-C5 -179°; C2-N4-C5-C6 -177°; C5-C6-C7-O8 -42°; C6-C7-O8-H19 -55°; C6-C7-P9-C10 165°; hydrogen bond N4-H···O8 2.18 Å,0.19
3,C1-C2-N4-C5 -179°; C2-N4-C5-C6 -178°; C5-C6-C7-O8 -27°; C6-C7-O8-H19 -68°; C6-C7-P9-C10 -75°; hydrogen bond N4-H···O8 2.09 Å,0.26
4,C1-C2-N4-C5 -176°; C2-N4-C5-C6 -178°; C5-C6-C7-O8 -21°; C6-C7-O8-H19 -179°; C6-C7-P9-C10 -71°; hydrogen bond N4-H···O8 2.00 Å,0.48
5,C1-C2-N4-C5 0°; C2-N4-C5-C6 180°; C5-C6-C7-O8 -26°; C6-C7-O8-H19 -67°; C6-C7-P9-C10 -75°; hydrogen bond N4-H···O8 2.11 Å,2.36